**Conformers (calculated, gas phase, atoms numbered as in the SMILES, hydrogens last, from a machine-learned potential, ±0.004 eV)**

C=Cc1ccc2ccc(/N=C/c3ccccc3)cc2c1C(=O)OC:

conformer	shape	ΔE (eV)
1	C1-C2-C3-C4 20°; C8-C9-N10-C11 138°; N10-C11-C12-C13 179°; C19-C20-C21-O22 60°; C20-C21-O23-C24 -180°	0.000
2	C1-C2-C3-C4 17°; C8-C9-N10-C11 -136°; N10-C11-C12-C13 3°; C19-C20-C21-O22 115°; C20-C21-O23-C24 179°	0.019
3	C1-C2-C3-C4 -18°; C8-C9-N10-C11 40°; N10-C11-C12-C13 2°; C19-C20-C21-O22 -114°; C20-C21-O23-C24 -179°	0.043
4	C1-C2-C3-C4 138°; C8-C9-N10-C11 138°; N10-C11-C12-C13 0°; C19-C20-C21-O22 -65°; C20-C21-O23-C24 176°	0.049

C=Cc1ccc2ccc(/N=C\c3ccccc3)cc2c1C(=O)OC:

conformer	shape	ΔE (eV)
1	C1-C2-C3-C4 -20°; C8-C9-N10-C11 128°; N10-C11-C12-C13 148°; C19-C20-C21-O22 -118°; C20-C21-O23-C24 -177°	0.000
2	C1-C2-C3-C4 17°; C8-C9-N10-C11 -129°; N10-C11-C12-C13 32°; C19-C20-C21-O22 118°; C20-C21-O23-C24 177°	0.000
3	C1-C2-C3-C4 15°; C8-C9-N10-C11 -131°; N10-C11-C12-C13 36°; C19-C20-C21-O22 77°; C20-C21-O23-C24 177°	0.030
4	C1-C2-C3-C4 19°; C8-C9-N10-C11 65°; N10-C11-C12-C13 -156°; C19-C20-C21-O22 112°; C20-C21-O23-C24 179°	0.043

CO[C@@H]1[C@@H](N)[C@@H]1CCO:

conformer	shape	ΔE (eV)
1	C1-O2-C3-C4 -84°; C3-C4-N5-H15 -92°; C4-C6-C7-C8 -150°; C6-C7-C8-O9 77°; C7-C8-O9-H22 -27°; hydrogen bond O9-H···O2 1.93 Å	0.000
2	C1-O2-C3-C4 -82°; C3-C4-N5-H15 -91°; C4-C6-C7-C8 -1°; C6-C7-C8-O9 -73°; C7-C8-O9-H22 19°; hydrogen bond O9-H···O2 1.84 Å	0.076
3	C1-O2-C3-C4 155°; C3-C4-N5-H15 -91°; C4-C6-C7-C8 76°; C6-C7-C8-O9 61°; C7-C8-O9-H22 179°	0.088
4	C1-O2-C3-C4 -82°; C3-C4-N5-H15 -90°; C4-C6-C7-C8 -150°; C6-C7-C8-O9 -177°; C7-C8-O9-H22 -174°	0.088
5	C1-O2-C3-C4 156°; C3-C4-N5-H15 -88°; C4-C6-C7-C8 77°; C6-C7-C8-O9 178°; C7-C8-O9-H22 61°	0.096

CO[C@@H]1[C@@H](N)[C@H]1CCO:

conformer	shape	ΔE (eV)
1	C1-O2-C3-C4 151°; C3-C4-N5-H15 157°; C4-C6-C7-C8 72°; C6-C7-C8-O9 -74°; C7-C8-O9-H22 26°; hydrogen bond O9-H···N5 1.88 Å	0.000
2	C1-O2-C3-C4 151°; C3-C4-N5-H15 -180°; C4-C6-C7-C8 -79°; C6-C7-C8-O9 65°; C7-C8-O9-H22 18°; hydrogen bond O9-H···N5 2.08 Å	0.042
3	C1-O2-C3-C4 -84°; C3-C4-N5-H15 152°; C4-C6-C7-C8 158°; C6-C7-C8-O9 -61°; C7-C8-O9-H22 60°	0.055
4	C1-O2-C3-C4 -83°; C3-C4-N5-H15 -99°; C4-C6-C7-C8 -78°; C6-C7-C8-O9 76°; C7-C8-O9-H22 -38°; hydrogen bond O9-H···N5 1.99 Å	0.069
5	C1-O2-C3-C4 150°; C3-C4-N5-H15 161°; C4-C6-C7-C8 -85°; C6-C7-C8-O9 -60°; C7-C8-O9-H22 -66°	0.091

CO[C@@H]1[C@H](N)[C@H]1CCO:

conformer	shape	ΔE (eV)
1	C1-O2-C3-C4 -90°; C3-C4-N5-H15 92°; C4-C6-C7-C8 -84°; C6-C7-C8-O9 60°; C7-C8-O9-H22 -61°	0.000
2	C1-O2-C3-C4 -89°; C3-C4-N5-H15 -141°; C4-C6-C7-C8 157°; C6-C7-C8-O9 -61°; C7-C8-O9-H22 61°	0.000
3	C1-O2-C3-C4 -89°; C3-C4-N5-H15 -22°; C4-C6-C7-C8 -83°; C6-C7-C8-O9 -63°; C7-C8-O9-H22 -180°	0.041
4	C1-O2-C3-C4 146°; C3-C4-N5-H15 83°; C4-C6-C7-C8 152°; C6-C7-C8-O9 61°; C7-C8-O9-H22 177°	0.041
5	C1-O2-C3-C4 -88°; C3-C4-N5-H15 -140°; C4-C6-C7-C8 152°; C6-C7-C8-O9 -179°; C7-C8-O9-H22 180°	0.044

Nc1cc(Cc2ccccc2)ccn1:

conformer	shape	ΔE (eV)
1	H15-N1-C2-C3 164°; C3-C4-C5-C6 -20°; C4-C5-C6-C7 -81°	0.000
2	H15-N1-C2-C3 164°; C3-C4-C5-C6 122°; C4-C5-C6-C7 117°	0.008
3	H15-N1-C2-C3 -29°; C3-C4-C5-C6 118°; C4-C5-C6-C7 113°	0.011
4	H15-N1-C2-C3 -164°; C3-C4-C5-C6 60°; C4-C5-C6-C7 -112°	0.012
5	H15-N1-C2-C3 29°; C3-C4-C5-C6 -72°; C4-C5-C6-C7 -27°	0.021